Bond lengths and angles, computed (gas phase, atoms numbered as in the SMILES, hydrogens last)

**OB(O)/C=C\[C@@H](O)Oc1ccccc1**

| bond | length (Å) |
| --- | --- |
| O1-B2 | 1.358 |
| B2-O3 | 1.363 |
| B2-C4 | 1.571 |
| C4=C5 | 1.340 |
| C5-C6 | 1.505 |
| C6-O7 | 1.419 |
| C6-O8 | 1.400 |
| O8-C9 | 1.375 |
| C9:C10 | 1.391 |
| C10:C11 | 1.394 |
| C11:C12 | 1.387 |
| C12:C13 | 1.393 |
| C13:C14 | 1.386 |
| C14:C9 | 1.393 |

| angle | value (degrees) |
| --- | --- |
| O1-B2-O3 | 118.9 |
| O1-B2-C4 | 125.1 |
| O3-B2-C4 | 116.1 |
| B2-C4-C5 | 127.8 |
| C4-C5-C6 | 124.6 |
| C5-C6-O7 | 112.5 |
| C5-C6-O8 | 106.3 |
| O7-C6-O8 | 111.5 |
| C6-O8-C9 | 118.0 |
| O8-C9-C10 | 124.3 |
| O8-C9-C14 | 115.1 |
| C10-C9-C14 | 120.6 |
| C9-C10-C11 | 118.9 |
| C10-C11-C12 | 121.0 |

**O=C(O)[C@@H]1CC[C@H]2[C@@H](C1)N(C(=O)O)C[C@]2(O)[N+](=O)[O-]**

| bond | length (Å) |
| --- | --- |
| O1=C2 | 1.203 |
| C2-O3 | 1.351 |
| C2-C4 | 1.506 |
| C4-C5 | 1.534 |
| C5-C6 | 1.526 |
| C6-C7 | 1.526 |
| C7-C8 | 1.535 |
| C8-C9 | 1.524 |
| C8-N10 | 1.460 |
| N10-C11 | 1.347 |
| C11=O12 | 1.211 |
| C11-O13 | 1.356 |
| N10-C14 | 1.454 |
| C14-C15 | 1.536 |
| C15-O16 | 1.378 |
| C15-N17 | 1.538 |
| N17=O18 | 1.223 |
| N17-O19 | 1.215 |
| C9-C4 | 1.521 |
| C15-C7 | 1.524 |

| angle | value (degrees) |
| --- | --- |
| O1-C2-O3 | 122.4 |
| O1-C2-C4 | 125.9 |
| O3-C2-C4 | 111.6 |
| C2-C4-C5 | 109.6 |
| C2-C4-C9 | 110.9 |
| C5-C4-C9 | 109.9 |
| C4-C5-C6 | 110.7 |
| C5-C6-C7 | 114.7 |
| C6-C7-C8 | 115.2 |
| C6-C7-C15 | 116.8 |
| C8-C7-C15 | 102.6 |
| C7-C8-C9 | 114.1 |
| C7-C8-N10 | 101.9 |
| C9-C8-N10 | 112.2 |

**C#CC/C(O)=C/C(=O)COC(F)(F)F**

| bond | length (Å) |
| --- | --- |
| C1#C2 | 1.204 |
| C2-C3 | 1.457 |
| C3-C4 | 1.501 |
| C4-O5 | 1.322 |
| C4=C6 | 1.361 |
| C6-C7 | 1.434 |
| C7=O8 | 1.238 |
| C7-C9 | 1.511 |
| C9-O10 | 1.429 |
| O10-C11 | 1.340 |
| C11-F12 | 1.337 |
| C11-F13 | 1.337 |
| C11-F14 | 1.319 |

| angle | value (degrees) |
| --- | --- |
| C1-C2-C3 | 179.8 |
| C2-C3-C4 | 114.7 |
| C3-C4-O5 | 111.9 |
| C3-C4-C6 | 124.8 |
| O5-C4-C6 | 123.3 |
| C4-C6-C7 | 119.2 |
| C6-C7-O8 | 123.6 |
| C6-C7-C9 | 120.6 |
| O8-C7-C9 | 115.8 |
| C7-C9-O10 | 110.1 |
| C9-O10-C11 | 114.8 |
| O10-C11-F12 | 112.4 |
| O10-C11-F13 | 112.4 |
| O10-C11-F14 | 108.3 |

**C#CC/C(O)=C\C(=O)COC(F)(F)F**

| bond | length (Å) |
| --- | --- |
| C1#C2 | 1.206 |
| C2-C3 | 1.460 |
| C3-C4 | 1.513 |
| C4-O5 | 1.337 |
| C4=C6 | 1.352 |
| C6-C7 | 1.447 |
| C7=O8 | 1.223 |
| C7-C9 | 1.519 |
| C9-O10 | 1.432 |
| O10-C11 | 1.338 |
| C11-F12 | 1.319 |
| C11-F13 | 1.337 |
| C11-F14 | 1.337 |

| angle | value (degrees) |
| --- | --- |
| C1-C2-C3 | 176.1 |
| C2-C3-C4 | 112.1 |
| C3-C4-O5 | 117.5 |
| C3-C4-C6 | 124.4 |
| O5-C4-C6 | 118.2 |
| C4-C6-C7 | 122.5 |
| C6-C7-O8 | 125.4 |
| C6-C7-C9 | 118.8 |
| O8-C7-C9 | 115.7 |
| C7-C9-O10 | 111.0 |
| C9-O10-C11 | 114.8 |
| O10-C11-F12 | 108.3 |
| O10-C11-F13 | 112.5 |
| O10-C11-F14 | 112.5 |

**C#CC[C@@](O)(CCC=C)OC**

| bond | length (Å) |
| --- | --- |
| C1#C2 | 1.205 |
| C2-C3 | 1.460 |
| C3-C4 | 1.533 |
| C4-O5 | 1.403 |
| C4-C6 | 1.523 |
| C6-C7 | 1.528 |
| C7-C8 | 1.496 |
| C8=C9 | 1.332 |
| C4-O10 | 1.411 |
| O10-C11 | 1.417 |

| angle | value (degrees) |
| --- | --- |
| C1-C2-C3 | 176.5 |
| C2-C3-C4 | 111.3 |
| C3-C4-O5 | 111.0 |
| C3-C4-C6 | 112.3 |
| C3-C4-O10 | 104.0 |
| O5-C4-C6 | 106.8 |
| O5-C4-O10 | 111.2 |
| C6-C4-O10 | 111.6 |
| C4-C6-C7 | 114.9 |
| C6-C7-C8 | 111.2 |
| C7-C8-C9 | 124.5 |
| C4-O10-C11 | 115.7 |

**C#CC#CCC(=O)O**

| bond | length (Å) |
| --- | --- |
| C1#C2 | 1.209 |
| C2-C3 | 1.371 |
| C3#C4 | 1.209 |
| C4-C5 | 1.453 |
| C5-C6 | 1.513 |
| C6=O7 | 1.197 |
| C6-O8 | 1.349 |

| angle | value (degrees) |
| --- | --- |
| C1-C2-C3 | 179.9 |
| C2-C3-C4 | 179.8 |
| C3-C4-C5 | 179.3 |
| C4-C5-C6 | 113.3 |
| C5-C6-O7 | 126.7 |
| C5-C6-O8 | 109.7 |
| O7-C6-O8 | 123.6 |